**Computed geometry (gas phase, Å, at the energy minimum)**

**COC(=O)c1cc(C(O)(F)F)c(Cl)c(SCCl)c1C, C11H10Cl2F2O3S**

29
COC(=O)c1cc(C(O)(F)F)c(Cl)c(SCCl)c1C
C -0.784 -0.976 -0.381
C 3.810 1.470 -0.392
C 0.171 1.171 0.242
H 1.194 2.797 1.181
Cl 3.778 1.254 1.381
F -0.815 -3.269 -1.723
H -3.225 -0.183 3.574
H -4.341 -0.283 2.202
C -1.921 0.336 1.374
C -0.805 0.175 0.398
C 0.169 -1.161 -1.368
S 2.346 2.253 -1.061
H -0.148 2.133 2.129
H -1.532 -1.735 -0.220
C 0.129 -2.416 -2.204
H 4.642 2.127 -0.629
C 1.125 -0.164 -1.566
O -2.383 1.390 1.734
H 3.965 0.491 -0.830
H -3.736 -1.783 2.964
O -0.133 -2.125 -3.499
O -2.385 -0.851 1.797
H -0.481 3.148 0.747
C 1.143 0.987 -0.762
H -0.076 -2.941 -4.007
C 0.194 2.383 1.130
Cl 2.303 -0.353 -2.809
C -3.498 -0.760 2.695
F 1.292 -3.111 -2.098

Rotational constants (GHz): 0.290, 0.254, 0.157

**COC(=O)c1cc(C)c(C(=O)OCN)cc1F, C11H12FNO4**

29
COC(=O)c1cc(C)c(C(=O)OCN)cc1F
H 1.330 3.192 3.357
H -0.419 2.460 4.785
C -0.614 -0.009 0.747
H -4.022 -3.552 -2.804
C 1.298 1.393 1.486
H 2.273 1.782 3.868
O 2.319 2.015 1.315
H 2.490 2.068 -1.210
C 1.270 2.168 3.713
H 0.453 1.151 5.258
H -3.359 -2.508 -4.094
C -1.374 -1.773 -2.557
H -1.058 0.125 1.721
H 3.311 0.658 -0.599
H -2.448 -3.931 -3.562
H 2.729 0.670 -2.272
O -2.515 -2.363 -2.202
O -0.881 -1.876 -3.654
N 0.513 2.094 4.905
C 0.479 -0.377 -1.747
C 0.614 0.574 0.441
O 0.648 1.370 2.658
C -1.283 -0.766 -0.194
C -3.121 -3.140 -3.242
F -2.458 -1.289 0.166
H 0.884 -0.542 -2.735
C 2.505 0.981 -1.254
C -0.752 -0.971 -1.463
C 1.187 0.396 -0.833

Rotational constants (GHz): 1.002, 0.224, 0.184

**COC(=O)c1cc(C)c([C@@H](O)C=O)c(SC)c1, C12H14O4S**

31
COC(=O)c1cc(C)c([C@@H](O)C=O)c(SC)c1
H 2.950 -2.567 -2.051
O -0.736 -3.319 1.430
H -1.408 2.176 1.341
C -1.056 0.154 3.095
S 0.756 -2.338 -1.219
C -0.738 0.153 1.624
C 0.110 -2.236 1.759
C -0.188 0.224 -1.128
C -0.186 -0.970 0.987
H -0.415 4.525 -2.910
H 0.006 0.242 -2.190
H -0.063 -2.057 2.821
H 2.945 -1.564 -0.575
H 1.739 -3.729 1.594
H -0.530 -3.576 0.525
O -0.736 2.510 -2.532
C 2.444 -1.765 -1.519
C -1.018 3.699 -3.277
C 0.085 -0.920 -0.386
H -1.744 -0.650 3.354
C -0.716 1.341 -0.491
O 2.491 -1.855 1.711
C -1.022 2.598 -1.224
H -0.765 3.464 -4.304
C 1.576 -2.639 1.656
H -1.519 1.097 3.376
H -2.069 3.959 -3.188
H -0.156 0.031 3.697
O -1.474 3.590 -0.709
C -0.988 1.296 0.873
H 2.424 -0.875 -2.141

Rotational constants (GHz): 0.687, 0.274, 0.221

**COC(=O)c1cc(C)c(NO)c2nnncc12, C10H10N4O3**

27
COC(=O)c1cc(C)c(NO)c2nnncc12
H 3.109 -1.272 0.217
O -2.608 -0.336 2.034
C 1.022 0.862 -1.390
H -1.904 -1.666 4.123
N 1.824 1.480 -2.351
H 2.961 -1.387 -1.541
C -0.285 1.392 -1.179
H 3.320 0.741 -3.244
H -1.125 -3.222 3.718
C -1.723 -2.400 3.343
C -1.129 0.897 -0.177
O -0.951 -1.820 2.285
H -3.108 1.298 0.630
C 1.465 -0.172 -0.584
H -2.675 -2.759 2.962
H 0.941 -1.491 1.016
H 1.254 2.109 -2.906
C -0.679 -0.184 0.626
N -1.834 2.950 -1.888
H 3.574 0.090 -0.809
C 2.856 -0.721 -0.687
C 0.588 -0.680 0.395
N -0.677 2.400 -2.011
N -2.701 2.551 -0.920
O 2.384 0.528 -3.256
C -2.372 1.571 -0.109
C -1.526 -0.758 1.701

Rotational constants (GHz): 0.672, 0.377, 0.245

**COC(=O)c1cc(C)cc(NC(=O)c2scnc2Cl)c1, C13H11ClN2O3S**

31
COC(=O)c1cc(C)cc(NC(=O)c2scnc2Cl)c1
H 3.780 -3.272 -2.984
C 0.600 -0.179 -0.710
C 0.828 -1.535 -0.902
C 1.751 -1.920 -2.003
N -0.448 1.629 0.429
H 2.419 -3.301 -4.117
H -0.646 -3.340 2.647
C -1.720 6.083 1.676
H -2.089 7.021 2.058
C -0.605 4.705 0.426
S -2.204 4.598 2.362
H 0.058 2.198 -0.231
H -2.227 -2.673 2.256
H 2.779 -4.745 -3.128
H 1.096 0.533 -1.357
C 0.203 -2.478 -0.091
H 0.386 -3.530 -0.255
C -0.655 -2.063 0.923
O 1.899 -3.249 -2.108
O 2.310 -1.133 -2.728
H -1.551 -3.983 1.281
N -0.883 6.011 0.673
C -0.889 -0.702 1.117
H -1.557 -0.369 1.894
O -1.891 1.761 2.202
C -1.311 -3.071 1.825
C -0.261 0.240 0.301
Cl 0.483 4.367 -0.860
C -1.216 3.770 1.227
C 2.780 -3.661 -3.157
C -1.217 2.288 1.332

Rotational constants (GHz): 0.551, 0.131, 0.106